Calculated conformers of COC(=O)c1nc(C(N)=O)cs1 (gas phase, atoms numbered as in the SMILES, hydrogens last, ±0.4 kJ/mol):

conformer  shape                                                                 relative energy (kJ/mol)
1          C1-O2-C3-O4 0°; O2-C3-C5-N6 0°; N6-C7-C8-N9 0°; C7-C8-N9-H16 0°       0.00
2          C1-O2-C3-O4 0°; O2-C3-C5-N6 -180°; N6-C7-C8-N9 1°; C7-C8-N9-H16 -1°   2.13
3          C1-O2-C3-O4 0°; O2-C3-C5-N6 -1°; N6-C7-C8-N9 -154°; C7-C8-N9-H16 27°  31.42